Calculated enthalpies of isomers of C14H21FN4O3S (gas phase, 298.15 K, machine-learned potential, ±4 kJ/mol)

isomer	relative enthalpy (kJ/mol)
O=C(O[C@H]1[C@H](CO)CNCS[C@H]2CCN[C@H](F)[C@@H]12)n1cccn1	0.0
CN1CC[C@H](/C=C\c2nc(S(N)(=O)=O)ccc2OCCF)NC1	96.8